# Computed bond strengths (isolated molecules, 298.15 K, ±2 kJ/mol)

## CS(=O)(=O)c1cccc(C(=O)OCBr)c1

bond: radicals formed; bond dissociation enthalpy (kJ/mol)
C-S: [CH3] + O=C(OCBr)c1cccc([S](=O)=O)c1; 302
C-S: C[S](=O)=O + O=C(OCBr)c1c[c]ccc1; 345
C-C: CS(=O)(=O)c1c[c]ccc1 + O=[C]OCBr; 453
C-O: CS(=O)(=O)c1cccc([C]=O)c1 + [O]CBr; 408
C-O: CS(=O)(=O)c1cccc(C([O])=O)c1 + [CH2]Br; 367
C-Br: [CH2]OC(=O)c1cccc(S(C)(=O)=O)c1 + [Br]; 284
C-H: [CH2]S(=O)(=O)c1cccc(C(=O)OCBr)c1 + [H]; 437
C-H: CS(=O)(=O)c1[c]ccc(C(=O)OCBr)c1 + [H]; 480
C-H: CS(=O)(=O)c1c[c]cc(C(=O)OCBr)c1 + [H]; 476
C-H: CS(=O)(=O)c1cc[c]c(C(=O)OCBr)c1 + [H]; 479
C-H: CS(=O)(=O)c1cccc(C(=O)O[CH]Br)c1 + [H]; 417
C-H: CS(=O)(=O)c1[c]c(C(=O)OCBr)ccc1 + [H]; 483

## CP(C)c1cccc(C=Cc2csnn2)c1

C-P: [CH3] + C[P]c1cccc(C=Cc2csnn2)c1; 294
C-P: C[P]C + [c]1cccc(C=Cc2csnn2)c1; 357
C-C: CP(C)c1c[c]ccc1 + [CH]=Cc1csnn1; 494
C-C: [CH]=Cc1cccc(P(C)C)c1 + [c]1csnn1; 514
C-H: [CH2]P(C)c1cccc(C=Cc2csnn2)c1 + [H]; 406
C-H: CP(C)c1[c]ccc(C=Cc2csnn2)c1 + [H]; 468
C-H: CP(C)c1c[c]cc(C=Cc2csnn2)c1 + [H]; 470
C-H: CP(C)c1cc[c]c(C=Cc2csnn2)c1 + [H]; 469
C-H: CP(C)c1cccc([C]=Cc2csnn2)c1 + [H]; 440
C-H: CP(C)c1cccc(C=[C]c2csnn2)c1 + [H]; 463
C-H: CP(C)c1cccc(C=Cc2[c]snn2)c1 + [H]; 498
C-H: CP(C)c1[c]c(C=Cc2csnn2)ccc1 + [H]; 468

## CCCOC(=O)NCC(C)C

C-C: [CH3] + [CH2]COC(=O)NCC(C)C; 380
C-C: [CH2]C + [CH2]OC(=O)NCC(C)C; 372
C-O: [CH2]CC + CC(C)CNC([O])=O; 374
C-O: CCC[O] + CC(C)CN[C]=O; 415
C-N: CCCO[C]=O + CC(C)C[NH]; 424
C-N: CCCOC([NH])=O + [CH2]C(C)C; 405
C-C: [CH2]NC(=O)OCCC + C[CH]C; 345
C-C: C[CH]CNC(=O)OCCC + [CH3]; 374
C-H: [CH2]CCOC(=O)NCC(C)C + [H]; 425
C-H: C[CH]COC(=O)NCC(C)C + [H]; 416
C-H: CC[CH]OC(=O)NCC(C)C + [H]; 409
N-H: CCCOC(=O)[N]CC(C)C + [H]; 449
C-H: CCCOC(=O)N[CH]C(C)C + [H]; 395
C-H: CCCOC(=O)NC[C](C)C + [H]; 408
C-H: [CH2]C(C)CNC(=O)OCCC + [H]; 426

## CSc1ccc(C=O)[nH]1

C-S: [CH3] + O=Cc1ccc([S])[nH]1; 250
C-S: C[S] + O=Cc1cc[c][nH]1; 388
C-C: CSc1cc[c][nH]1 + [CH]=O; 456
C-H: [CH2]Sc1ccc(C=O)[nH]1 + [H]; 396
C-H: CSc1[c]cc(C=O)[nH]1 + [H]; 501
C-H: CSc1c[c]c(C=O)[nH]1 + [H]; 500
C-H: CSc1ccc([C]=O)[nH]1 + [H]; 384
N-H: CSC1=CC=C(C=O)[N]1 + [H]; 373

## SCN1CCOC1

C-S: [SH] + [CH2]N1CCOC1; 291
C-N: [CH2]S + C1COC[N]1; 299
S-H: [S]CN1CCOC1 + [H]; 368
C-H: S[CH]N1CCOC1 + [H]; 385
C-H: SCN1[CH]COC1 + [H]; 393
C-H: SCN1C[CH]OC1 + [H]; 397
C-H: SCN1[CH]OCC1 + [H]; 381

## NCC1CC(S)CCC1=O

C-N: [NH2] + [CH2]C1CC(S)CCC1=O; 365
C-C: [CH2]N + O=C1[CH]CC(S)CC1; 316
C-S: NCC1C[CH]CCC1=O + [SH]; 311
N-H: [NH]CC1CC(S)CCC1=O + [H]; 424
C-H: N[CH]C1CC(S)CCC1=O + [H]; 387
C-H: NC[C]1CC(S)CCC1=O + [H]; 377
C-H: NCC1[CH]C(S)CCC1=O + [H]; 411
C-H: NCC1C[C](S)CCC1=O + [H]; 391
S-H: NCC1CC([S])CCC1=O + [H]; 367
C-H: NCC1CC(S)[CH]CC1=O + [H]; 410
C-H: NCC1CC(S)C[CH]C1=O + [H]; 384

## CC(C)CC=CCc1ccccc1

C-C: [CH3] + C[CH]CC=CCc1ccccc1; 372
C-C: C[CH]C + [CH2]C=CCc1ccccc1; 309
C-C: [CH2]C(C)C + [CH]=CCc1ccccc1; 426
C-C: [CH]=CCC(C)C + [CH2]c1ccccc1; 373
C-C: [CH2]C=CCC(C)C + [c]1ccccc1; 369
C-H: [CH2]C(C)CC=CCc1ccccc1 + [H]; 425
C-H: C[C](C)CC=CCc1ccccc1 + [H]; 407
C-H: CC(C)[CH]C=CCc1ccccc1 + [H]; 360
C-H: CC(C)C[C]=CCc1ccccc1 + [H]; 453
C-H: CC(C)CC=[C]Cc1ccccc1 + [H]; 454
C-H: CC(C)CC=C[CH]c1ccccc1 + [H]; 343
C-H: CC(C)CC=CCc1[c]cccc1 + [H]; 471
C-H: CC(C)CC=CCc1c[c]ccc1 + [H]; 470
C-H: CC(C)CC=CCc1cc[c]cc1 + [H]; 472

## NC(=O)CC(=O)c1cccc(Br)c1

C-N: [NH2] + O=[C]CC(=O)c1cccc(Br)c1; 425
C-C: N[C]=O + [CH2]C(=O)c1cccc(Br)c1; 344
C-C: [CH2]C(N)=O + O=[C]c1cccc(Br)c1; 343
C-C: NC(=O)C[C]=O + Brc1c[c]ccc1; 413
C-Br: NC(=O)CC(=O)c1c[c]ccc1 + [Br]; 341
N-H: [NH]C(=O)CC(=O)c1cccc(Br)c1 + [H]; 478
C-H: NC(=O)[CH]C(=O)c1cccc(Br)c1 + [H]; 382
C-H: NC(=O)CC(=O)c1[c]ccc(Br)c1 + [H]; 472
C-H: NC(=O)CC(=O)c1c[c]cc(Br)c1 + [H]; 474
C-H: NC(=O)CC(=O)c1cc[c]c(Br)c1 + [H]; 478
C-H: NC(=O)CC(=O)c1[c]c(Br)ccc1 + [H]; 475